# Electron affinities of radicals (calculated, isolated molecules, 298.15 K, ±0.5 kcal/mol)

radical: anion; electron affinity (kcal/mol)
O=C(OCC1CC1)[C](O)O: O=C(OCC1CC1)[C-](O)O; 23.4
[O]C(O)C(=O)OCC1CC1: O=C(OCC1CC1)C([O-])O; 63.7